# Bond dissociation enthalpy by substituent, computed (gas phase, 298.15 K, from a machine-learned potential, ±1.9 kJ/mol)

{"substituent": "aminomethyl", "molecule": "CSc1ccc(CN)o1", "product": "CSc1c[c]c(CN)o1 + [H]", "bond_dissociation_enthalpy_kj_per_mol": 500}
{"substituent": "H", "molecule": "CSc1ccco1 (2-methylthiofuran)", "product": "CSc1c[c]co1 + [H]", "bond_dissociation_enthalpy_kj_per_mol": 501}
{"substituent": "vinyl", "molecule": "C=Cc1ccc(SC)o1", "product": "C=Cc1[c]cc(SC)o1 + [H]", "bond_dissociation_enthalpy_kj_per_mol": 501}
{"substituent": "hydroxymethyl", "molecule": "CSc1ccc(CO)o1", "product": "CSc1c[c]c(CO)o1 + [H]", "bond_dissociation_enthalpy_kj_per_mol": 501}
{"substituent": "acetyl", "molecule": "CSc1ccc(C(C)=O)o1", "product": "CSc1c[c]c(C(C)=O)o1 + [H]", "bond_dissociation_enthalpy_kj_per_mol": 502}
{"substituent": "hydroxy", "molecule": "CSc1ccc(O)o1", "product": "CSc1c[c]c(O)o1 + [H]", "bond_dissociation_enthalpy_kj_per_mol": 504}
{"substituent": "trifluoromethyl", "molecule": "CSc1ccc(C(F)(F)F)o1", "product": "CSc1c[c]c(C(F)(F)F)o1 + [H]", "bond_dissociation_enthalpy_kj_per_mol": 506}
{"substituent": "methylsulfonyl", "molecule": "CSc1ccc(S(C)(=O)=O)o1", "product": "CSc1c[c]c(S(C)(=O)=O)o1 + [H]", "bond_dissociation_enthalpy_kj_per_mol": 508}